# Reaction energies (computed, gas phase, 298.15 K, from a machine-learned potential, ±0.03 eV)

| reaction | type | ΔH (eV) | Gibbs energy of reaction (eV) |
| --- | --- | --- | --- |
| CC(=O)NC1OC1[SiH3] + O → CC(=O)NC(O)C(O)[SiH3] | opening of the epoxide with water | -1.154 | -0.647 |
| CC(=O)NC1OC1[SiH3] + ClCl → CC(=O)NC1OC1([SiH3])Cl + Cl | chlorination of a saturated carbon | -1.423 | -1.391 |